## Reaction enthalpies from bond strengths (computed, gas phase, 298.15 K, bond dissociation enthalpies in kJ/mol, from a machine-learned potential, ±1.8 kJ/mol)

CC(C)C=S + water, O -> methanol, CO + CCC=S; broken C-C in CC(C)C=S 282.1, O-H in water, O 496.4; formed C-O in methanol, CO 384.1, C-H in CCC=S 325.0; ΔH 778.5 - 709.1 = 69.4 kJ/mol

CCC=S + hydrogen peroxide, OO -> OCC=S + methanol, CO; broken C-C in CCC=S 293.2, O-O in hydrogen peroxide, OO 209.5; formed C-O in OCC=S 320.3, C-O in methanol, CO 384.1; ΔH 502.7 - 704.4 = -201.7 kJ/mol

CP(C)C=S + chlorine, ClCl -> hydrogen chloride, Cl + CP(C=S)CCl; broken H-C in CP(C)C=S 409.7, Cl-Cl in chlorine, ClCl 242.0; formed H-Cl in hydrogen chloride, Cl 431.1, C-Cl in CP(C=S)CCl 328.9; ΔH 651.7 - 760.0 = -108.3 kJ/mol

CSC=S + chloromethane, CCl -> dimethyl sulfide, CSC + S=CCl; broken S-C in CSC=S 309.3, C-Cl in chloromethane, CCl 349.7; formed S-C in dimethyl sulfide, CSC 304.5, C-Cl in S=CCl 332.5; ΔH 659.0 - 637.0 = 22.0 kJ/mol